# Calculated vibrations (gas phase, harmonic)

## CC[C@@H]1CC[C@@H](c2ccncc2)CC1, C13H19N

Vibrational wavenumbers, cm⁻¹: 31, 49, 82, 91, 159, 199, 222, 237, 254, 294, 305, 385, 391, 436, 458, 473, 509, 564, 640, 678, 760, 764, 794, 798, 829, 856, 884, 908, 911, 936, 969, 981, 1003, 1005, 1012, 1032, 1053, 1071, 1083, 1091, 1100, 1115, 1128, 1172, 1189, 1226, 1242, 1247, 1258, 1267, 1285, 1308, 1316, 1332, 1337, 1348, 1370, 1376, 1379, 1396, 1405, 1410, 1418, 1448, 1483, 1488, 1492, 1496, 1503, 1508, 1516, 1532, 1607, 1648, 2982, 3005, 3009, 3009, 3018, 3021, 3026, 3037, 3055, 3066, 3074, 3077, 3080, 3110, 3120, 3167, 3169, 3187, 3191
Zero-point energy: 8.056 eV
Entropy at 298.15 K (vibrations below 60 cm^-1 counted as 60): 471.1 J/(mol K)
Rotational constants (GHz): 2.264, 0.283, 0.280

## CN(C)[C@@H]1CC[C@@H]([C@H]2CO2)CC1, C10H19NO

Vibrational wavenumbers, cm⁻¹: 58, 63, 77, 150, 181, 207, 238, 254, 256, 260, 325, 358, 419, 429, 444, 479, 499, 518, 579, 795, 801, 848, 859, 885, 907, 917, 960, 987, 1000, 1040, 1068, 1074, 1084, 1098, 1109, 1120, 1126, 1157, 1168, 1173, 1191, 1193, 1224, 1244, 1267, 1281, 1297, 1312, 1317, 1327, 1335, 1368, 1381, 1384, 1396, 1419, 1444, 1463, 1472, 1487, 1490, 1492, 1498, 1504, 1509, 1513, 1525, 1535, 2947, 2953, 3001, 3007, 3008, 3020, 3027, 3034, 3065, 3067, 3077, 3080, 3084, 3092, 3106, 3109, 3115, 3132, 3201
Zero-point energy: 7.685 eV
Entropy at 298.15 K (vibrations below 60 cm^-1 counted as 60): 457.0 J/(mol K)
Rotational constants (GHz): 2.563, 0.418, 0.398

## CN(C)[C@@H]1CC[C@@H](CCl)CC1, C9H18ClN

Vibrational wavenumbers, cm⁻¹: 44, 57, 98, 136, 193, 216, 224, 240, 267, 313, 340, 398, 428, 433, 468, 480, 502, 580, 767, 797, 801, 843, 897, 916, 937, 977, 1007, 1047, 1064, 1080, 1087, 1108, 1113, 1124, 1135, 1165, 1177, 1213, 1234, 1270, 1278, 1282, 1296, 1303, 1339, 1343, 1353, 1359, 1389, 1392, 1406, 1422, 1441, 1473, 1484, 1489, 1492, 1499, 1500, 1507, 1509, 1514, 1527, 2868, 2930, 2937, 3006, 3009, 3026, 3031, 3034, 3067, 3075, 3091, 3092, 3094, 3101, 3104, 3137, 3143, 3146
Zero-point energy: 7.171 eV
Entropy at 298.15 K (vibrations below 60 cm^-1 counted as 60): 450.9 J/(mol K)
Rotational constants (GHz): 2.573, 0.388, 0.349

## CN(C)[C@@H]1CC[C@H](O)CC1, C8H17NO

Vibrational wavenumbers, cm⁻¹: 60, 86, 173, 214, 236, 236, 253, 343, 344, 382, 423, 429, 447, 477, 513, 522, 668, 798, 810, 835, 904, 921, 953, 999, 1018, 1055, 1068, 1085, 1092, 1107, 1120, 1121, 1161, 1177, 1215, 1217, 1261, 1276, 1304, 1315, 1339, 1363, 1369, 1378, 1385, 1398, 1404, 1432, 1441, 1474, 1479, 1488, 1496, 1500, 1503, 1516, 1516, 1534, 2904, 2933, 2940, 3027, 3029, 3036, 3040, 3044, 3086, 3089, 3090, 3094, 3098, 3102, 3134, 3137, 3822
Zero-point energy: 6.772 eV
Entropy at 298.15 K (vibrations below 60 cm^-1 counted as 60): 413.8 J/(mol K)
Rotational constants (GHz): 2.174, 0.915, 0.822